**Calculated geometry (isolated molecules, Å, at the energy minimum)**

**O=C(O)/C=C/OC(F)(F)F, C4H3F3O3**

Rotational constants (GHz): 3.776, 0.544, 0.518

13
C4H3F3O3
O 2.3956 0.6063 0.7774
C 1.9292 -0.5051 0.7877
O 2.6160 -1.5832 1.2124
C 0.5735 -0.8739 0.3523
C -0.2176 0.0933 -0.1004
O -1.4868 -0.1994 -0.5208
C -2.2210 0.8585 -0.9482
F -1.6582 1.4618 -1.9911
F -2.3697 1.7728 0.0059
F -3.4031 0.4062 -1.2996
H 3.4873 -1.2600 1.4740
H 0.2551 -1.9025 0.4060
H 0.0996 1.1251 -0.1556

**CC(=O)O[C@@H](O)CC(=O)CCN, C7H13NO4**

Rotational constants (GHz): 1.848, 0.419, 0.381

25
C7H13NO4
C 3.1431 1.7932 1.5089
C 2.9601 0.7854 0.4178
O 3.7312 0.5937 -0.4930
O 1.8166 0.0978 0.5657
C 1.5346 -0.8227 -0.5126
O 2.4421 -1.8678 -0.5291
C 0.1645 -1.3743 -0.2309
C -0.9286 -0.3351 -0.3529
O -0.7750 0.6749 -1.0064
C -2.2198 -0.6443 0.3639
C -3.3476 0.2988 -0.0053
N -3.6837 0.1400 -1.4184
H 4.1183 2.2563 1.4142
H 3.0433 1.3087 2.4773
H 2.3627 2.5477 1.4323
H 1.5610 -0.2440 -1.4342
H 3.2799 -1.4904 -0.8194
H 0.1517 -1.8337 0.7576
H -0.0479 -2.1646 -0.9540
H -2.4974 -1.6773 0.1412
H -2.0055 -0.6006 1.4363
H -4.2253 0.0398 0.5856
H -3.0593 1.3205 0.2594
H -4.5517 0.6139 -1.6259
H -2.9673 0.5838 -1.9782

**COCC1=CCC[C@@H]1c1ccncc1, C12H15NO**

Rotational constants (GHz): 0.875, 0.583, 0.411

29
C12H15NO
C 0.5764 -2.1281 2.6697
O 0.0234 -1.9188 1.3905
C 1.0112 -1.5085 0.4636
C 0.3263 -1.1068 -0.7944
C 0.5287 -1.5958 -2.0192
C -0.4011 -0.9859 -3.0315
C -0.9621 0.2368 -2.2842
C -0.7906 -0.0808 -0.7832
C -0.4915 1.1168 0.0780
C -1.2839 1.4461 1.1717
C -0.9503 2.5484 1.9515
N 0.1069 3.3298 1.7221
C 0.8692 3.0055 0.6727
C 0.6170 1.9273 -0.1641
H 1.0219 -1.2076 3.0592
H -0.2310 -2.4417 3.3247
H 1.3440 -2.9078 2.6466
H 1.7257 -2.3180 0.2762
H 1.5654 -0.6566 0.8806
H 1.2329 -2.3829 -2.2531
H -1.1905 -1.6975 -3.2884
H 0.0947 -0.7124 -3.9627
H -0.3608 1.1127 -2.5285
H -1.9944 0.4639 -2.5430
H -1.6897 -0.5608 -0.3864
H -2.1485 0.8462 1.4213
H -1.5608 2.8151 2.8050
H 1.7266 3.6422 0.4955
H 1.2848 1.7191 -0.9902